# Conformers, calculated (gas phase, atoms numbered as in the SMILES, hydrogens last, from a machine-learned potential, ±0.4 kJ/mol)

## C#CCN(C=O)CCc1ccccc1

conformer: shape, relative energy (kJ/mol)
- 1: C2-C3-N4-C5 -114°; C3-N4-C5-O6 -178°; C3-N4-C7-C8 101°; N4-C7-C8-C9 -56°; C7-C8-C9-C10 97°, 0.0
- 2: C2-C3-N4-C5 -128°; C3-N4-C5-O6 2°; C3-N4-C7-C8 73°; N4-C7-C8-C9 63°; C7-C8-C9-C10 -92°, 2.2
- 3: C2-C3-N4-C5 -100°; C3-N4-C5-O6 0°; C3-N4-C7-C8 -85°; N4-C7-C8-C9 -64°; C7-C8-C9-C10 -85°, 3.2
- 4: C2-C3-N4-C5 123°; C3-N4-C5-O6 178°; C3-N4-C7-C8 -56°; N4-C7-C8-C9 -50°; C7-C8-C9-C10 -43°, 4.2

## CC(=O)c1c(Cl)c([C@H](C)CF)c2[nH]ncc2c1[N+](=O)[O-]

- 1: C1-C2-C4-C5 89°; C5-C7-C8-C9 -91°; C7-C8-C10-F11 83°; C16-C17-N18-O19 13°, 0.0
- 2: C1-C2-C4-C5 -87°; C5-C7-C8-C9 -121°; C7-C8-C10-F11 -176°; C16-C17-N18-O19 166°, 12.4
- 3: C1-C2-C4-C5 -86°; C5-C7-C8-C9 -118°; C7-C8-C10-F11 -58°; C16-C17-N18-O19 -15°, 13.3
- 4: C1-C2-C4-C5 88°; C5-C7-C8-C9 60°; C7-C8-C10-F11 -60°; C16-C17-N18-O19 13°, 13.7
- 5: C1-C2-C4-C5 -85°; C5-C7-C8-C9 -137°; C7-C8-C10-F11 -178°; C16-C17-N18-O19 161°, 15.4

## c1cncc(CS[C@H]2NCC[C@H]3CCOCCC[C@H]32)c1

- 1: C4-C5-C6-S7 -104°; C5-C6-S7-C8 59°; C6-S7-C8-N9 59°; S7 on C8 equatorial; C13 on C12 equatorial; C18 on C19 axial, 0.0
- 2: C4-C5-C6-S7 -106°; C5-C6-S7-C8 60°; C6-S7-C8-N9 58°; S7 on C8 equatorial; C13 on C12 equatorial; C18 on C19 axial, 9.1
- 3: C4-C5-C6-S7 -101°; C5-C6-S7-C8 -168°; C6-S7-C8-N9 66°; S7 on C8 equatorial; C13 on C12 equatorial; C18 on C19 axial, 9.6
- 4: C4-C5-C6-S7 104°; C5-C6-S7-C8 -102°; C6-S7-C8-N9 56°; S7 on C8 equatorial; C13 on C12 equatorial; C18 on C19 axial, 12.2
- 5: C4-C5-C6-S7 -100°; C5-C6-S7-C8 -169°; C6-S7-C8-N9 64°; S7 on C8 equatorial; C13 on C12 equatorial; C18 on C19 axial, 18.6

## c1cncc(CS[C@H]2NCC[C@@H]3CCOCCC[C@H]32)c1

- 1: C4-C5-C6-S7 -120°; C5-C6-S7-C8 63°; C6-S7-C8-N9 74°; S7 on C8 axial; C13 on C12 equatorial; C18 on C19 equatorial, 0.0
- 2: C4-C5-C6-S7 -65°; C5-C6-S7-C8 -61°; C6-S7-C8-N9 87°; S7 on C8 axial; C13 on C12 equatorial; C18 on C19 equatorial, 0.1
- 3: C4-C5-C6-S7 -106°; C5-C6-S7-C8 61°; C6-S7-C8-N9 57°; S7 on C8 axial; C13 on C12 equatorial; C18 on C19 equatorial, 1.3
- 4: C4-C5-C6-S7 66°; C5-C6-S7-C8 63°; C6-S7-C8-N9 73°; S7 on C8 axial; C13 on C12 equatorial; C18 on C19 equatorial, 1.7
- 5: C4-C5-C6-S7 106°; C5-C6-S7-C8 -60°; C6-S7-C8-N9 92°, 8.4

## CO/C=C/c1cccc(CO)c1

- 1: C1-O2-C3-C4 0°; C3-C4-C5-C6 -14°; C8-C9-C10-O11 -132°; C9-C10-O11-H23 54°, 0.0
- 2: C1-O2-C3-C4 1°; C3-C4-C5-C6 20°; C8-C9-C10-O11 -160°; C9-C10-O11-H23 -174°, 4.5
- 3: C1-O2-C3-C4 1°; C3-C4-C5-C6 -157°; C8-C9-C10-O11 -24°; C9-C10-O11-H23 172°, 4.9
- 4: C1-O2-C3-C4 170°; C3-C4-C5-C6 166°; C8-C9-C10-O11 -132°; C9-C10-O11-H23 53°, 7.8
- 5: C1-O2-C3-C4 -166°; C3-C4-C5-C6 -161°; C8-C9-C10-O11 -143°; C9-C10-O11-H23 56°, 7.9

## CO/C=C\c1cccc(CO)c1

- 1: C1-O2-C3-C4 -179°; C3-C4-C5-C6 180°; C8-C9-C10-O11 -60°; C9-C10-O11-H23 -50°, 0.0
- 2: C1-O2-C3-C4 179°; C3-C4-C5-C6 3°; C8-C9-C10-O11 -129°; C9-C10-O11-H23 53°, 0.4
- 3: C1-O2-C3-C4 -177°; C3-C4-C5-C6 2°; C8-C9-C10-O11 117°; C9-C10-O11-H23 -51°, 0.7
- 4: C1-O2-C3-C4 180°; C3-C4-C5-C6 0°; C8-C9-C10-O11 -167°; C9-C10-O11-H23 -174°, 5.2